## Computed isomers (gas phase, 298.15 K)

### C5H7NO3 (±0.19 kcal/mol)

isomer: enthalpy above the lowest of these (kcal/mol)
CC(=O)/N=C\CC(=O)O: 0.3
CC(=O)/N=C/CC(=O)O: 0.0

### C14H22O (±0.2 kcal/mol)

C#C[C@@]12CCCC[C@@H]1CCCC[C@H]2OC: 4.9
C#C[C@@]12CCCC[C@@H]1CCCC[C@@H]2OC: 4.2
C#C[C@@]12CCCC[C@H]1CCCC[C@@H]2OC: 0.0
C#C[C@@]12CCCC[C@H]1CCCC[C@H]2OC: 1.2

### C6H9NO5S (±0.2 kcal/mol)

CS(=O)(=O)C/C=C/C(=O)C[N+](=O)[O-]: 0.0
CS(=O)(=O)C/C=C\C(=O)C[N+](=O)[O-]: 0.4

### C11H12N2 (±0.6 kcal/mol)

NNCc1ccc2ccccc2c1: 26.2
N#CC[C@@H]1C[N@@]1Cc1ccccc1: 43.1
c1cc2c3c(ncc2[nH]1)CCCC3: 0.0
Cc1ccc(C/N=C/CC#N)cc1: 26.8
CC(C)c1ccc2ncncc2c1: 2.9

### C7H13NO (±0.4 kcal/mol)

CC(C)C[C@@](C)(O)C#N: 0.0
C=C(C)[C@@H]1O[C@H]1N(C)C: 42.1

### C6H9NO3 (±0.2 kcal/mol)

C/N=C(\CC=O)C(=O)OC: 0.5
C/N=C(/CC=O)C(=O)OC: 0.0

### C11H15NO (±0.2 kcal/mol)

N#C[C@@H]1CC[C@@H](C=O)[C@H](C2CC2)C1: 0.5
N#C[C@@H]1CC[C@H](C=O)[C@H](C2CC2)C1: 1.7
N#C[C@@H]1CC[C@H](C=O)[C@@H](C2CC2)C1: 0.0
N#C[C@@H]1CC[C@@H](C=O)[C@@H](C2CC2)C1: 0.5

### C6H11NO2 (±0.19 kcal/mol)

CC[C@@H]1C(=O)N[C@@H]1CO: 1.5
CC[C@@H]1C(=O)N[C@H]1CO: 0.0